# Computed reaction enthalpies from bond strengths (isolated molecules, 298.15 K, bond dissociation enthalpies in kJ/mol, machine-learned potential, ±2 kJ/mol)

N#CC1CC(Cl)C(=O)O1 + hydrogen sulfide, S → N#CC1CC(S)C(=O)O1 + hydrogen chloride, Cl: ΔH -21 kJ/mol
  broken: C-Cl in N#CC1CC(Cl)C(=O)O1 315, S-H in hydrogen sulfide, S 380
  formed: C-S in N#CC1CC(S)C(=O)O1 285, Cl-H in hydrogen chloride, Cl 431